**Computed bonds broken and formed (gas phase, 298.15 K, bond dissociation enthalpies in kcal/mol, ±0.4 kcal/mol)**

C=CCB(O)O + Br -> C=CBr + CB(O)O
Broken: C-C in C=CCB(O)O 97.3, Br-H in Br 87.2
Formed: C-Br in C=CBr 79.8, C-H in CB(O)O 98.8
ΔH = 184.5 - 178.6 = 5.9 kcal/mol